Calculated reaction enthalpies from bond strengths (isolated molecules, 298.15 K, bond dissociation enthalpies in kcal/mol, from a machine-learned potential, ±0.5 kcal/mol)

C=C([SiH3])C1CO1 + ClCl -> ClC1CO1 + C=C([SiH3])Cl: ΔH -20.0 kcal/mol
  broken: C-C in C=C([SiH3])C1CO1 99.1, Cl-Cl in ClCl 57.8
  formed: C-Cl in ClC1CO1 89.2, C-Cl in C=C([SiH3])Cl 87.7